Conformers of OB(O)/C=C(/O)Cc1ccco1 (computed, isolated molecules, atoms numbered as in the SMILES, hydrogens last, from a machine-learned potential, ±0.004 eV)

| conformer | shape | relative energy (eV) |
| --- | --- | --- |
| 1 | H13-O1-B2-O3 2°; O1-B2-O3-H14 -168°; O1-B2-C4-C5 -150°; C4-C5-O6-H16 4°; C4-C5-C7-C8 -98° | 0.000 |
| 2 | H13-O1-B2-O3 2°; O1-B2-O3-H14 -168°; O1-B2-C4-C5 -155°; C4-C5-O6-H16 3°; C4-C5-C7-C8 -82° | 0.086 |
| 3 | H13-O1-B2-O3 -1°; O1-B2-O3-H14 180°; O1-B2-C4-C5 -3°; C4-C5-O6-H16 1°; C4-C5-C7-C8 -98° | 0.095 |